Bond strengths of Clc1cncnc1 (computed, isolated molecules, 298.15 K, machine-learned potential, ±1.8 kJ/mol):

bond  radicals formed                     bond dissociation enthalpy (kJ/mol)
C-Cl  chlorine atom ([Cl]) + [c]1cncnc1   404
C-H   Clc1[c]ncnc1 + hydrogen atom ([H])  452
C-H   Clc1cn[c]nc1 + hydrogen atom ([H])  460